**Conformers, calculated (isolated molecules, atoms numbered as in the SMILES, hydrogens last, ±0.4 kJ/mol)**

**C=Cc1cnccc1S**

conformer	shape	ΔE (kJ/mol)
1	C1-C2-C3-C4 -34°; C7-C8-S9-H16 -7°	0.0
2	C1-C2-C3-C4 40°; C7-C8-S9-H16 -154°	1.3
3	C1-C2-C3-C4 -138°; C7-C8-S9-H16 -166°	7.5

16
C=Cc1cnccc1S conformer 1, 0.0 kJ/mol
C -2.439 -0.301 1.385
C -1.105 -0.360 1.383
C -0.270 -0.201 0.186
C -0.702 -0.658 -1.063
N -0.018 -0.547 -2.199
C 1.183 0.034 -2.117
C 1.733 0.505 -0.935
C 0.999 0.389 0.243
S 1.594 0.986 1.786
H -3.000 -0.092 0.485
H -2.997 -0.450 2.297
H -0.583 -0.536 2.317
H -1.658 -1.163 -1.130
H 1.736 0.125 -3.043
H 2.712 0.963 -0.939
H 2.814 1.304 1.342

16
C=Cc1cnccc1S conformer 2, 1.3 kJ/mol
C 1.945 1.695 -0.693
C 1.253 0.586 -0.966
C 0.061 0.155 -0.224
C -0.897 1.089 0.185
N -2.020 0.800 0.837
C -2.241 -0.490 1.106
C -1.368 -1.508 0.756
C -0.192 -1.188 0.083
S 0.891 -2.508 -0.348
H 1.686 2.332 0.142
H 2.793 1.984 -1.297
H 1.561 -0.042 -1.794
H -0.742 2.132 -0.062
H -3.156 -0.718 1.636
H -1.588 -2.532 1.023
H 2.015 -1.786 -0.384

16
C=Cc1cnccc1S conformer 3, 7.5 kJ/mol
C 1.536 0.581 2.009
C 0.256 0.420 1.660
C -0.257 0.175 0.302
C -1.417 0.866 -0.072
N -2.004 0.817 -1.264
C -1.432 0.016 -2.168
C -0.312 -0.754 -1.909
C 0.295 -0.690 -0.654
S 1.678 -1.749 -0.413
H 2.339 0.522 1.289
H 1.798 0.809 3.032
H -0.506 0.545 2.421
H -1.885 1.516 0.660
H -1.905 -0.024 -3.141
H 0.079 -1.416 -2.670
H 1.737 -1.634 0.918

**CC[C@@H]1CCC=C1NC(C)=O**

conformer	shape	ΔE (kJ/mol)
1	C1-C2-C3-C4 -62°; C6-C7-N8-C9 -1°; C7-N8-C9-C10 -176°	0.0
2	C1-C2-C3-C4 58°; C6-C7-N8-C9 0°; C7-N8-C9-C10 177°	0.4
3	C1-C2-C3-C4 -76°; C6-C7-N8-C9 169°; C7-N8-C9-C10 -175°	3.3
4	C1-C2-C3-C4 57°; C6-C7-N8-C9 161°; C7-N8-C9-C10 -175°	4.0
5	C1-C2-C3-C4 -162°; C6-C7-N8-C9 -3°; C7-N8-C9-C10 -178°	7.8

**C#CC/C=C\c1cccc(SC)c1**

conformer	shape	ΔE (kJ/mol)
1	C2-C3-C4-C5 102°; C4-C5-C6-C7 141°; C9-C10-S11-C12 178°	0.0
2	C2-C3-C4-C5 104°; C4-C5-C6-C7 -41°; C9-C10-S11-C12 2°	4.3